Conformers, computed (gas phase, atoms numbered as in the SMILES, hydrogens last, from a machine-learned potential, ±0.004 eV):

C[S@@](=O)[C@H]1C=CCC[C@@H]1c1ccc([N+](=O)[O-])cc1:

conformer: shape | ΔE (eV)
- 1: C1-S2-C4-C5 66°; C8-C9-C10-C11 80°; C12-C13-N14-O15 -179° | 0.000
- 2: C1-S2-C4-C5 147°; C8-C9-C10-C11 122°; C12-C13-N14-O15 -180° | 0.027
- 3: C1-S2-C4-C5 -60°; C8-C9-C10-C11 116°; C12-C13-N14-O15 180° | 0.039
- 4: C1-S2-C4-C5 158°; C8-C9-C10-C11 -88°; C12-C13-N14-O15 1° | 0.044

C[S@@](=O)[C@@H]1C=CCC[C@@H]1c1cccs1:

- 1: C1-S2-C4-C5 -51°; C8-C9-C10-C11 -22° | 0.000
- 2: C1-S2-C4-C5 -143°; C8-C9-C10-C11 -32° | 0.016
- 3: C1-S2-C4-C5 -177°; C8-C9-C10-C11 -85° | 0.026
- 4: C1-S2-C4-C5 -54°; C8-C9-C10-C11 157° | 0.042
- 5: C1-S2-C4-C5 -173°; C8-C9-C10-C11 107° | 0.044

C[S@@](=O)[C@H]1C=CCC[C@@H]1c1cccs1:

- 1: C1-S2-C4-C5 67°; C8-C9-C10-C11 100° | 0.000
- 2: C1-S2-C4-C5 152°; C8-C9-C10-C11 118° | 0.026
- 3: C1-S2-C4-C5 -63°; C8-C9-C10-C11 115° | 0.033
- 4: C1-S2-C4-C5 162°; C8-C9-C10-C11 -75° | 0.070